Tautomers, computed (isolated molecules, 298.15 K, ±0.5 kcal/mol)

tautomer A	tautomer B	ΔH (A to B) (kcal/mol)	ΔG (A to B) (kcal/mol)	B at equilibrium (%)
N#CCCc1cccc(O)c1	N#CCC=C1C=CCC(=O)C1	22.8	22.0	<1
N#CCCc1cccc(O)c1	N#CCCC1=CC(=O)CC=C1	18.1	17.1	<1
N#CCCc1cccc(O)c1	N#CCC=C1CC=CC(=O)C1	23.7	23.1	<1
N#CCCc1cccc(O)c1	N#CCCC1=CC(=O)C=CC1	16.5	16.3	<1
N#CCCc1cccc(S)c1	N#CCC=C1C=CCC(=S)C1	31.6	31.6	<1
N#CCCc1cccc(S)c1	N#CCC=C1C=CC=C(S)C1	29.0	28.5	<1
N#CCCc1cccc(S)c1	N#CCCC1=CC(=S)C=CC1	21.2	21.7	<1
N#CCCc1cccc(S)c1	N#CCC=C1CC=CC(=S)C1	30.5	30.7	<1
N#Cc1cccc(CCC=O)c1	N#Cc1cccc(CC=CO)c1	9.0	8.7	<1